# Enthalpies of isomers (calculated, gas phase, 298.15 K)

## C9H12OSi (±0.5 kcal/mol)

isomer: enthalpy above the lowest of these (kcal/mol)
[SiH3]/C=C/[C@H]1C[C@H]1c1ccco1: 36.5
[SiH3][C@H]1CCC=C1c1ccco1: 12.1
[SiH3][C@H]1C[C@H]1Oc1ccccc1: 18.8
Cc1ccc([C@H]2O[C@@H]2[SiH3])cc1: 16.7
O=C([SiH3])CCc1ccccc1: 0.0

## C10H16N4 (±0.2 kcal/mol)

CN[C@H]1CC[C@@H](C#N)[C@](C)(C#N)NC1: 1.6
CN[C@H]1CC[C@@H](C#N)[C@@](C)(C#N)NC1: 1.8
CN[C@H]1CC[C@H](C#N)[C@@](C)(C#N)NC1: 0.0
CN[C@H]1CC[C@H](C#N)[C@](C)(C#N)NC1: 3.1